**Conformers of C[Si](C)(C)/C=C/CC(F)F (calculated, gas phase, atoms numbered as in the SMILES, hydrogens last, ±0.004 eV)**

conformer	shape	energy above the lowest (eV)
1	C1-Si2-C5-C6 -121°; C5-C6-C7-C8 -120°; C6-C7-C8-F9 -58°	0.000
2	C1-Si2-C5-C6 178°; C5-C6-C7-C8 -118°; C6-C7-C8-F9 -179°	0.020